# Torsional energies of N#Cc1ccc([C@@H](Br)CCl)cc1 (computed, isolated molecules, the rest relaxed at each angle, atoms numbered as in the SMILES, hydrogens last, ±0.4 kJ/mol)

C6-C7-C9-Cl10 angle (degrees): relative energy (kJ/mol)
-150: 24.3
-120: 35.4
-90: 19.7
-60: 8.8
-30: 20.3
0: 29.7
30: 14.1
60: 0.0
90: 8.6
120: 21.1
150: 11.8
180: 7.1